# Reaction enthalpies from bond strengths, calculated (isolated molecules, 298.15 K, bond dissociation enthalpies in kJ/mol, machine-learned potential, ±3 kJ/mol)

O=C(CCl)OCCc1ccccc1 + OO → O=C(CCl)OO + OCCc1ccccc1
Broken: O-C in O=C(CCl)OCCc1ccccc1 381.8, O-O in OO 209.5
Formed: O-O in O=C(CCl)OO 187.6, C-O in OCCc1ccccc1 400.5
ΔH = 591.3 - 588.1 = 3.2 kJ/mol